# Electron affinities of radicals, calculated (isolated molecules, 298.15 K, ±0.5 kcal/mol)

{"radical": "[CH2]S(=O)(=O)CN=C=S", "anion": "[CH2-]S(=O)(=O)CN=C=S", "electron_affinity_kcal_per_mol": 66.5}
{"radical": "CS(=O)(=O)[CH]N=C=S", "anion": "CS(=O)(=O)[CH-]N=C=S", "electron_affinity_kcal_per_mol": 61.4}